Conformers (computed, isolated molecules, atoms numbered as in the SMILES, hydrogens last, ±0.4 kJ/mol):

**Nc1ccc([C@@H](O)CC(F)F)cc1**

conformer: shape | relative energy (kJ/mol)
- 1: H14-N1-C2-C3 -157°; C4-C5-C6-O7 -49°; C5-C6-O7-H19 -52°; C5-C6-C8-C9 177°; C6-C8-C9-F10 -65° | 0.00
- 2: H14-N1-C2-C3 -26°; C4-C5-C6-O7 133°; C5-C6-O7-H19 -53°; C5-C6-C8-C9 59°; C6-C8-C9-F10 178° | 2.49
- 3: H14-N1-C2-C3 -156°; C4-C5-C6-O7 -29°; C5-C6-O7-H19 175°; C5-C6-C8-C9 167°; C6-C8-C9-F10 -61° | 8.00
- 4: H14-N1-C2-C3 -156°; C4-C5-C6-O7 137°; C5-C6-O7-H19 -180°; C5-C6-C8-C9 60°; C6-C8-C9-F10 61° | 8.79
- 5: H14-N1-C2-C3 -26°; C4-C5-C6-O7 152°; C5-C6-O7-H19 -51°; C5-C6-C8-C9 -66°; C6-C8-C9-F10 76° | 11.12

**Nc1ccc([C@@H](O)C[C@@H]2CO2)cc1**

- 1: H14-N1-C2-C3 155°; C4-C5-C6-O7 -36°; C5-C6-O7-H19 161°; C5-C6-C8-C9 171°; C6-C8-C9-C10 131°; hydrogen bond O7-H···O11 2.00 Å | 0.00
- 2: H14-N1-C2-C3 -156°; C4-C5-C6-O7 140°; C5-C6-O7-H19 -54°; C5-C6-C8-C9 60°; C6-C8-C9-C10 137° | 0.59
- 3: H14-N1-C2-C3 -157°; C4-C5-C6-O7 132°; C5-C6-O7-H19 -50°; C5-C6-C8-C9 64°; C6-C8-C9-C10 -92° | 3.49
- 4: H14-N1-C2-C3 26°; C4-C5-C6-O7 3°; C5-C6-O7-H19 78°; C5-C6-C8-C9 -66°; C6-C8-C9-C10 40°; hydrogen bond O7-H···O11 1.95 Å | 4.73
- 5: H14-N1-C2-C3 26°; C4-C5-C6-O7 131°; C5-C6-O7-H19 -49°; C5-C6-C8-C9 164°; C6-C8-C9-C10 19° | 5.21

**Nc1ccc([C@@H](O)C[C@H]2CO2)cc1**

- 1: H14-N1-C2-C3 -28°; C4-C5-C6-O7 153°; C5-C6-O7-H19 166°; C5-C6-C8-C9 175°; C6-C8-C9-C10 -30°; hydrogen bond O7-H···O11 1.94 Å | 0.00
- 2: H14-N1-C2-C3 -28°; C4-C5-C6-O7 162°; C5-C6-O7-H19 92°; C5-C6-C8-C9 -58°; C6-C8-C9-C10 -133°; hydrogen bond O7-H···O11 2.00 Å | 0.34
- 3: H14-N1-C2-C3 156°; C4-C5-C6-O7 140°; C5-C6-O7-H19 -56°; C5-C6-C8-C9 175°; C6-C8-C9-C10 -144° | 0.85
- 4: H14-N1-C2-C3 -155°; C4-C5-C6-O7 -15°; C5-C6-O7-H19 90°; C5-C6-C8-C9 -58°; C6-C8-C9-C10 -133°; hydrogen bond O7-H···O11 2.01 Å | 0.99
- 5: H14-N1-C2-C3 -156°; C4-C5-C6-O7 152°; C5-C6-O7-H19 -55°; C5-C6-C8-C9 -61°; C6-C8-C9-C10 94° | 4.19

**Nc1ccc([C@@H](O)CC=O)cc1**

- 1: H13-N1-C2-C3 -27°; C4-C5-C6-O7 146°; C5-C6-O7-H18 -176°; C5-C6-C8-C9 179°; C6-C8-C9-O10 6°; hydrogen bond O7-H···O10 2.11 Å | 0.00
- 2: H13-N1-C2-C3 -156°; C4-C5-C6-O7 -41°; C5-C6-O7-H18 -51°; C5-C6-C8-C9 73°; C6-C8-C9-O10 10° | 5.45
- 3: H13-N1-C2-C3 -156°; C4-C5-C6-O7 136°; C5-C6-O7-H18 -52°; C5-C6-C8-C9 179°; C6-C8-C9-O10 -108° | 7.57
- 4: H13-N1-C2-C3 157°; C4-C5-C6-O7 131°; C5-C6-O7-H18 -51°; C5-C6-C8-C9 180°; C6-C8-C9-O10 141° | 7.73
- 5: H13-N1-C2-C3 -26°; C4-C5-C6-O7 135°; C5-C6-O7-H18 -52°; C5-C6-C8-C9 58°; C6-C8-C9-O10 105° | 9.44